**Acidities (computed, gas phase, 298.15 K, from a machine-learned potential, ±0.02 eV)**

**CC(=O)CC(=O)N(C)CC(=O)O**

ion formed: atom, deprotonation enthalpy (eV)
CC(=O)CC(=O)N(C)CC(=O)[O-]: O, 14.262
CC(=O)[CH-]C(=O)N(C)CC(=O)O: C, 15.029
CC(=O)CC(=O)N(C)[CH-]C(=O)O: C, 15.121
[CH2-]C(=O)CC(=O)N(C)CC(=O)O: C, 15.252

**CC(=O)CC(=O)N(C)CC(C)=O**

CC(=O)[CH-]C(=O)N(C)CC(C)=O: C, 14.868
CC(=O)[CH-]N(C)C(=O)CC(C)=O: C, 14.971
[CH2-]C(=O)CN(C)C(=O)CC(C)=O: C, 15.323
[CH2-]C(=O)CC(=O)N(C)CC(C)=O: C, 15.384

**CC(=O)CC(=O)N(C)CC(C)C**

CC(=O)[CH-]C(=O)N(C)CC(C)C: C, 15.110
[CH2-]C(=O)CC(=O)N(C)CC(C)C: C, 15.605

**CC(=O)CC(=O)N(C)CC(F)(F)F**

CC(=O)[CH-]C(=O)N(C)CC(F)(F)F: C, 14.862
[CH2-]C(=O)CC(=O)N(C)CC(F)(F)F: C, 15.314

**CC(=O)CC(=O)N(C)CCc1ccccc1**

CC(=O)[CH-]C(=O)N(C)CCc1ccccc1: C, 15.052
[CH2-]C(=O)CC(=O)N(C)CCc1ccccc1: C, 15.618

**CC(=O)CC(=O)N(C)CCl**

CC(=O)[CH-]C(=O)N(C)CCl: C, 14.726
[CH2-]C(=O)CC(=O)N(C)CCl: C, 15.317

**CC(=O)CC(=O)N(C)CF**

CC(=O)[CH-]C(=O)N(C)CF: C, 14.842
[CH2-]C(=O)CC(=O)N(C)CF: C, 15.400

**CC(=O)CC(=O)N(C)CN**

CC(=O)[CH-]C(=O)N(C)CN: C, 15.027
[CH2-]C(=O)CC(=O)N(C)CN: C, 15.419
CC(=O)CC(=O)N(C)C[NH-]: N, 16.178